**Bond dissociation enthalpies (calculated, isolated molecules, 298.15 K, ±3 kJ/mol)**

**CC(C)c1cccc(C(=O)OCC2CC2)c1**

{"bond": "C-H", "radicals_formed": "CC(C)c1cc[c]c(C(=O)OCC2CC2)c1 + hydrogen atom, [H]", "bond_dissociation_enthalpy_kj_per_mol": 477}
{"bond": "C-H", "radicals_formed": "CC(C)c1[c]c(C(=O)OCC2CC2)ccc1 + hydrogen atom, [H]", "bond_dissociation_enthalpy_kj_per_mol": 473}
{"bond": "C-H", "radicals_formed": "CC(C)c1c[c]cc(C(=O)OCC2CC2)c1 + hydrogen atom, [H]", "bond_dissociation_enthalpy_kj_per_mol": 471}
{"bond": "C-H", "radicals_formed": "CC(C)c1[c]ccc(C(=O)OCC2CC2)c1 + hydrogen atom, [H]", "bond_dissociation_enthalpy_kj_per_mol": 469}
{"bond": "C-H", "radicals_formed": "CC(C)c1cccc(C(=O)OCC2[CH]C2)c1 + hydrogen atom, [H]", "bond_dissociation_enthalpy_kj_per_mol": 456}
{"bond": "C-C", "radicals_formed": "CC(C)c1c[c]ccc1 + O=[C]OCC1CC1", "bond_dissociation_enthalpy_kj_per_mol": 449}
{"bond": "C-H", "radicals_formed": "CC(C)c1cccc(C(=O)OC[C]2CC2)c1 + hydrogen atom, [H]", "bond_dissociation_enthalpy_kj_per_mol": 449}
{"bond": "C-H", "radicals_formed": "[CH2]C(C)c1cccc(C(=O)OCC2CC2)c1 + hydrogen atom, [H]", "bond_dissociation_enthalpy_kj_per_mol": 425}
{"bond": "C-C", "radicals_formed": "isopropyl radical, C[CH]C + O=C(OCC1CC1)c1c[c]ccc1", "bond_dissociation_enthalpy_kj_per_mol": 423}
{"bond": "C-O", "radicals_formed": "CC(C)c1cccc([C]=O)c1 + [O]CC1CC1", "bond_dissociation_enthalpy_kj_per_mol": 419}
{"bond": "C-C", "radicals_formed": "[CH2]OC(=O)c1cccc(C(C)C)c1 + [CH]1CC1", "bond_dissociation_enthalpy_kj_per_mol": 412}
{"bond": "C-H", "radicals_formed": "CC(C)c1cccc(C(=O)O[CH]C2CC2)c1 + hydrogen atom, [H]", "bond_dissociation_enthalpy_kj_per_mol": 400}
{"bond": "C-H", "radicals_formed": "C[C](C)c1cccc(C(=O)OCC2CC2)c1 + hydrogen atom, [H]", "bond_dissociation_enthalpy_kj_per_mol": 365}
{"bond": "C-O", "radicals_formed": "CC(C)c1cccc(C([O])=O)c1 + [CH2]C1CC1", "bond_dissociation_enthalpy_kj_per_mol": 363}
{"bond": "C-C", "radicals_formed": "methyl radical, [CH3] + C[CH]c1cccc(C(=O)OCC2CC2)c1", "bond_dissociation_enthalpy_kj_per_mol": 322}

**CC(C)c1cccc(C(=O)OCCl)c1**

{"bond": "C-H", "radicals_formed": "CC(C)c1cc[c]c(C(=O)OCCl)c1 + hydrogen atom, [H]", "bond_dissociation_enthalpy_kj_per_mol": 477}
{"bond": "C-H", "radicals_formed": "CC(C)c1[c]c(C(=O)OCCl)ccc1 + hydrogen atom, [H]", "bond_dissociation_enthalpy_kj_per_mol": 473}
{"bond": "C-H", "radicals_formed": "CC(C)c1c[c]cc(C(=O)OCCl)c1 + hydrogen atom, [H]", "bond_dissociation_enthalpy_kj_per_mol": 472}
{"bond": "C-H", "radicals_formed": "CC(C)c1[c]ccc(C(=O)OCCl)c1 + hydrogen atom, [H]", "bond_dissociation_enthalpy_kj_per_mol": 471}
{"bond": "C-C", "radicals_formed": "CC(C)c1c[c]ccc1 + O=[C]OCCl", "bond_dissociation_enthalpy_kj_per_mol": 455}
{"bond": "C-H", "radicals_formed": "[CH2]C(C)c1cccc(C(=O)OCCl)c1 + hydrogen atom, [H]", "bond_dissociation_enthalpy_kj_per_mol": 426}
{"bond": "C-C", "radicals_formed": "isopropyl radical, C[CH]C + O=C(OCCl)c1c[c]ccc1", "bond_dissociation_enthalpy_kj_per_mol": 425}
{"bond": "C-H", "radicals_formed": "CC(C)c1cccc(C(=O)O[CH]Cl)c1 + hydrogen atom, [H]", "bond_dissociation_enthalpy_kj_per_mol": 411}
{"bond": "C-O", "radicals_formed": "CC(C)c1cccc([C]=O)c1 + [O]CCl", "bond_dissociation_enthalpy_kj_per_mol": 405}
{"bond": "C-H", "radicals_formed": "C[C](C)c1cccc(C(=O)OCCl)c1 + hydrogen atom, [H]", "bond_dissociation_enthalpy_kj_per_mol": 364}
{"bond": "C-O", "radicals_formed": "CC(C)c1cccc(C([O])=O)c1 + [CH2]Cl", "bond_dissociation_enthalpy_kj_per_mol": 360}
{"bond": "C-Cl", "radicals_formed": "[CH2]OC(=O)c1cccc(C(C)C)c1 + chlorine atom, [Cl]", "bond_dissociation_enthalpy_kj_per_mol": 344}
{"bond": "C-C", "radicals_formed": "methyl radical, [CH3] + C[CH]c1cccc(C(=O)OCCl)c1", "bond_dissociation_enthalpy_kj_per_mol": 322}

**CC(C)c1cccc(C(=O)OCF)c1**

{"bond": "C-F", "radicals_formed": "[CH2]OC(=O)c1cccc(C(C)C)c1 + fluorine atom, [F]", "bond_dissociation_enthalpy_kj_per_mol": 480}
{"bond": "C-H", "radicals_formed": "CC(C)c1cc[c]c(C(=O)OCF)c1 + hydrogen atom, [H]", "bond_dissociation_enthalpy_kj_per_mol": 477}
{"bond": "C-H", "radicals_formed": "CC(C)c1[c]c(C(=O)OCF)ccc1 + hydrogen atom, [H]", "bond_dissociation_enthalpy_kj_per_mol": 473}
{"bond": "C-H", "radicals_formed": "CC(C)c1c[c]cc(C(=O)OCF)c1 + hydrogen atom, [H]", "bond_dissociation_enthalpy_kj_per_mol": 472}
{"bond": "C-H", "radicals_formed": "CC(C)c1[c]ccc(C(=O)OCF)c1 + hydrogen atom, [H]", "bond_dissociation_enthalpy_kj_per_mol": 470}
{"bond": "C-C", "radicals_formed": "CC(C)c1c[c]ccc1 + O=[C]OCF", "bond_dissociation_enthalpy_kj_per_mol": 452}
{"bond": "C-H", "radicals_formed": "[CH2]C(C)c1cccc(C(=O)OCF)c1 + hydrogen atom, [H]", "bond_dissociation_enthalpy_kj_per_mol": 426}
{"bond": "C-C", "radicals_formed": "isopropyl radical, C[CH]C + O=C(OCF)c1c[c]ccc1", "bond_dissociation_enthalpy_kj_per_mol": 425}
{"bond": "C-H", "radicals_formed": "CC(C)c1cccc(C(=O)O[CH]F)c1 + hydrogen atom, [H]", "bond_dissociation_enthalpy_kj_per_mol": 423}
{"bond": "C-O", "radicals_formed": "CC(C)c1cccc([C]=O)c1 + [O]CF", "bond_dissociation_enthalpy_kj_per_mol": 397}
{"bond": "C-O", "radicals_formed": "CC(C)c1cccc(C([O])=O)c1 + [CH2]F", "bond_dissociation_enthalpy_kj_per_mol": 391}
{"bond": "C-H", "radicals_formed": "C[C](C)c1cccc(C(=O)OCF)c1 + hydrogen atom, [H]", "bond_dissociation_enthalpy_kj_per_mol": 364}
{"bond": "C-C", "radicals_formed": "methyl radical, [CH3] + C[CH]c1cccc(C(=O)OCF)c1", "bond_dissociation_enthalpy_kj_per_mol": 322}

**CC(C)c1cccc(C(=O)OCN(C)C)c1**

{"bond": "C-H", "radicals_formed": "CC(C)c1cc[c]c(C(=O)OCN(C)C)c1 + hydrogen atom, [H]", "bond_dissociation_enthalpy_kj_per_mol": 477}
{"bond": "C-H", "radicals_formed": "CC(C)c1[c]c(C(=O)OCN(C)C)ccc1 + hydrogen atom, [H]", "bond_dissociation_enthalpy_kj_per_mol": 472}
{"bond": "C-H", "radicals_formed": "CC(C)c1c[c]cc(C(=O)OCN(C)C)c1 + hydrogen atom, [H]", "bond_dissociation_enthalpy_kj_per_mol": 471}
{"bond": "C-H", "radicals_formed": "CC(C)c1[c]ccc(C(=O)OCN(C)C)c1 + hydrogen atom, [H]", "bond_dissociation_enthalpy_kj_per_mol": 471}
{"bond": "C-C", "radicals_formed": "CC(C)c1c[c]ccc1 + CN(C)CO[C]=O", "bond_dissociation_enthalpy_kj_per_mol": 443}
{"bond": "C-H", "radicals_formed": "[CH2]C(C)c1cccc(C(=O)OCN(C)C)c1 + hydrogen atom, [H]", "bond_dissociation_enthalpy_kj_per_mol": 425}
{"bond": "C-C", "radicals_formed": "isopropyl radical, C[CH]C + CN(C)COC(=O)c1c[c]ccc1", "bond_dissociation_enthalpy_kj_per_mol": 423}
{"bond": "C-O", "radicals_formed": "CC(C)c1cccc([C]=O)c1 + CN(C)C[O]", "bond_dissociation_enthalpy_kj_per_mol": 420}
{"bond": "C-H", "radicals_formed": "CC(C)c1cccc(C(=O)O[CH]N(C)C)c1 + hydrogen atom, [H]", "bond_dissociation_enthalpy_kj_per_mol": 414}
{"bond": "C-H", "radicals_formed": "[CH2]N(C)COC(=O)c1cccc(C(C)C)c1 + hydrogen atom, [H]", "bond_dissociation_enthalpy_kj_per_mol": 394}
{"bond": "C-H", "radicals_formed": "C[C](C)c1cccc(C(=O)OCN(C)C)c1 + hydrogen atom, [H]", "bond_dissociation_enthalpy_kj_per_mol": 364}
{"bond": "C-O", "radicals_formed": "CC(C)c1cccc(C([O])=O)c1 + [CH2]N(C)C", "bond_dissociation_enthalpy_kj_per_mol": 358}
{"bond": "C-N", "radicals_formed": "[CH2]OC(=O)c1cccc(C(C)C)c1 + C[N]C", "bond_dissociation_enthalpy_kj_per_mol": 350}
{"bond": "C-N", "radicals_formed": "C[N]COC(=O)c1cccc(C(C)C)c1 + methyl radical, [CH3]", "bond_dissociation_enthalpy_kj_per_mol": 344}
{"bond": "C-C", "radicals_formed": "methyl radical, [CH3] + C[CH]c1cccc(C(=O)OCN(C)C)c1", "bond_dissociation_enthalpy_kj_per_mol": 322}

**CC(C)c1cccc(C(=O)OCN)c1**

{"bond": "C-H", "radicals_formed": "CC(C)c1[c]c(C(=O)OCN)ccc1 + hydrogen atom, [H]", "bond_dissociation_enthalpy_kj_per_mol": 478}
{"bond": "C-H", "radicals_formed": "CC(C)c1cc[c]c(C(=O)OCN)c1 + hydrogen atom, [H]", "bond_dissociation_enthalpy_kj_per_mol": 477}
{"bond": "C-H", "radicals_formed": "CC(C)c1c[c]cc(C(=O)OCN)c1 + hydrogen atom, [H]", "bond_dissociation_enthalpy_kj_per_mol": 471}
{"bond": "C-H", "radicals_formed": "CC(C)c1[c]ccc(C(=O)OCN)c1 + hydrogen atom, [H]", "bond_dissociation_enthalpy_kj_per_mol": 469}
{"bond": "C-C", "radicals_formed": "CC(C)c1c[c]ccc1 + NCO[C]=O", "bond_dissociation_enthalpy_kj_per_mol": 451}
{"bond": "N-H", "radicals_formed": "CC(C)c1cccc(C(=O)OC[NH])c1 + hydrogen atom, [H]", "bond_dissociation_enthalpy_kj_per_mol": 440}
{"bond": "C-H", "radicals_formed": "[CH2]C(C)c1cccc(C(=O)OCN)c1 + hydrogen atom, [H]", "bond_dissociation_enthalpy_kj_per_mol": 425}
{"bond": "C-C", "radicals_formed": "isopropyl radical, C[CH]C + NCOC(=O)c1c[c]ccc1", "bond_dissociation_enthalpy_kj_per_mol": 423}
{"bond": "C-O", "radicals_formed": "CC(C)c1cccc([C]=O)c1 + NC[O]", "bond_dissociation_enthalpy_kj_per_mol": 422}
{"bond": "C-H", "radicals_formed": "CC(C)c1cccc(C(=O)O[CH]N)c1 + hydrogen atom, [H]", "bond_dissociation_enthalpy_kj_per_mol": 411}
{"bond": "C-N", "radicals_formed": "[CH2]OC(=O)c1cccc(C(C)C)c1 + amino radical, [NH2]", "bond_dissociation_enthalpy_kj_per_mol": 384}
{"bond": "C-O", "radicals_formed": "CC(C)c1cccc(C([O])=O)c1 + [CH2]N", "bond_dissociation_enthalpy_kj_per_mol": 370}
{"bond": "C-H", "radicals_formed": "C[C](C)c1cccc(C(=O)OCN)c1 + hydrogen atom, [H]", "bond_dissociation_enthalpy_kj_per_mol": 363}
{"bond": "C-C", "radicals_formed": "methyl radical, [CH3] + C[CH]c1cccc(C(=O)OCN)c1", "bond_dissociation_enthalpy_kj_per_mol": 321}

**CC(C)c1cccc(C(=O)OCS)c1**

{"bond": "C-H", "radicals_formed": "CC(C)c1cc[c]c(C(=O)OCS)c1 + hydrogen atom, [H]", "bond_dissociation_enthalpy_kj_per_mol": 477}
{"bond": "C-H", "radicals_formed": "CC(C)c1[c]c(C(=O)OCS)ccc1 + hydrogen atom, [H]", "bond_dissociation_enthalpy_kj_per_mol": 473}
{"bond": "C-H", "radicals_formed": "CC(C)c1c[c]cc(C(=O)OCS)c1 + hydrogen atom, [H]", "bond_dissociation_enthalpy_kj_per_mol": 472}
{"bond": "C-H", "radicals_formed": "CC(C)c1[c]ccc(C(=O)OCS)c1 + hydrogen atom, [H]", "bond_dissociation_enthalpy_kj_per_mol": 471}
{"bond": "C-C", "radicals_formed": "CC(C)c1c[c]ccc1 + O=[C]OCS", "bond_dissociation_enthalpy_kj_per_mol": 454}
{"bond": "C-H", "radicals_formed": "[CH2]C(C)c1cccc(C(=O)OCS)c1 + hydrogen atom, [H]", "bond_dissociation_enthalpy_kj_per_mol": 425}
{"bond": "C-C", "radicals_formed": "isopropyl radical, C[CH]C + O=C(OCS)c1c[c]ccc1", "bond_dissociation_enthalpy_kj_per_mol": 424}
{"bond": "C-O", "radicals_formed": "CC(C)c1cccc([C]=O)c1 + [O]CS", "bond_dissociation_enthalpy_kj_per_mol": 417}
{"bond": "C-H", "radicals_formed": "CC(C)c1cccc(C(=O)O[CH]S)c1 + hydrogen atom, [H]", "bond_dissociation_enthalpy_kj_per_mol": 404}
{"bond": "S-H", "radicals_formed": "CC(C)c1cccc(C(=O)OC[S])c1 + hydrogen atom, [H]", "bond_dissociation_enthalpy_kj_per_mol": 368}
{"bond": "C-H", "radicals_formed": "C[C](C)c1cccc(C(=O)OCS)c1 + hydrogen atom, [H]", "bond_dissociation_enthalpy_kj_per_mol": 364}
{"bond": "C-O", "radicals_formed": "CC(C)c1cccc(C([O])=O)c1 + [CH2]S", "bond_dissociation_enthalpy_kj_per_mol": 347}
{"bond": "C-C", "radicals_formed": "methyl radical, [CH3] + C[CH]c1cccc(C(=O)OCS)c1", "bond_dissociation_enthalpy_kj_per_mol": 322}
{"bond": "C-S", "radicals_formed": "[CH2]OC(=O)c1cccc(C(C)C)c1 + sulfanyl radical, [SH]", "bond_dissociation_enthalpy_kj_per_mol": 311}

**CCCOC(=O)c1cccc(-c2ccccc2)c1**

{"bond": "C-C", "radicals_formed": "CCCOC(=O)c1c[c]ccc1 + phenyl radical, [c]1ccccc1", "bond_dissociation_enthalpy_kj_per_mol": 495}
{"bond": "C-H", "radicals_formed": "CCCOC(=O)c1[c]ccc(-c2ccccc2)c1 + hydrogen atom, [H]", "bond_dissociation_enthalpy_kj_per_mol": 477}
{"bond": "C-H", "radicals_formed": "CCCOC(=O)c1[c]c(-c2ccccc2)ccc1 + hydrogen atom, [H]", "bond_dissociation_enthalpy_kj_per_mol": 474}
{"bond": "C-H", "radicals_formed": "CCCOC(=O)c1cccc(-c2cc[c]cc2)c1 + hydrogen atom, [H]", "bond_dissociation_enthalpy_kj_per_mol": 473}
{"bond": "C-H", "radicals_formed": "CCCOC(=O)c1c[c]cc(-c2ccccc2)c1 + hydrogen atom, [H]", "bond_dissociation_enthalpy_kj_per_mol": 472}
{"bond": "C-H", "radicals_formed": "CCCOC(=O)c1cccc(-c2c[c]ccc2)c1 + hydrogen atom, [H]", "bond_dissociation_enthalpy_kj_per_mol": 471}
{"bond": "C-H", "radicals_formed": "CCCOC(=O)c1cc[c]c(-c2ccccc2)c1 + hydrogen atom, [H]", "bond_dissociation_enthalpy_kj_per_mol": 471}
{"bond": "C-H", "radicals_formed": "CCCOC(=O)c1cccc(-c2[c]cccc2)c1 + hydrogen atom, [H]", "bond_dissociation_enthalpy_kj_per_mol": 470}
{"bond": "C-C", "radicals_formed": "CCCO[C]=O + [c]1cccc(-c2ccccc2)c1", "bond_dissociation_enthalpy_kj_per_mol": 450}
{"bond": "C-H", "radicals_formed": "[CH2]CCOC(=O)c1cccc(-c2ccccc2)c1 + hydrogen atom, [H]", "bond_dissociation_enthalpy_kj_per_mol": 426}
{"bond": "C-O", "radicals_formed": "CCC[O] + O=[C]c1cccc(-c2ccccc2)c1", "bond_dissociation_enthalpy_kj_per_mol": 421}
{"bond": "C-H", "radicals_formed": "C[CH]COC(=O)c1cccc(-c2ccccc2)c1 + hydrogen atom, [H]", "bond_dissociation_enthalpy_kj_per_mol": 418}
{"bond": "C-H", "radicals_formed": "CC[CH]OC(=O)c1cccc(-c2ccccc2)c1 + hydrogen atom, [H]", "bond_dissociation_enthalpy_kj_per_mol": 410}
{"bond": "C-C", "radicals_formed": "methyl radical, [CH3] + [CH2]COC(=O)c1cccc(-c2ccccc2)c1", "bond_dissociation_enthalpy_kj_per_mol": 380}
{"bond": "C-O", "radicals_formed": "[CH2]CC + [O]C(=O)c1cccc(-c2ccccc2)c1", "bond_dissociation_enthalpy_kj_per_mol": 376}
{"bond": "C-C", "radicals_formed": "ethyl radical, [CH2]C + [CH2]OC(=O)c1cccc(-c2ccccc2)c1", "bond_dissociation_enthalpy_kj_per_mol": 373}

**CCCOC(=O)c1cccc(C(=O)OC)c1**

{"bond": "C-H", "radicals_formed": "CCCOC(=O)c1[c]c(C(=O)OC)ccc1 + hydrogen atom, [H]", "bond_dissociation_enthalpy_kj_per_mol": 480}
{"bond": "C-H", "radicals_formed": "CCCOC(=O)c1cc[c]c(C(=O)OC)c1 + hydrogen atom, [H]", "bond_dissociation_enthalpy_kj_per_mol": 478}
{"bond": "C-H", "radicals_formed": "CCCOC(=O)c1[c]ccc(C(=O)OC)c1 + hydrogen atom, [H]", "bond_dissociation_enthalpy_kj_per_mol": 477}
{"bond": "C-H", "radicals_formed": "CCCOC(=O)c1c[c]cc(C(=O)OC)c1 + hydrogen atom, [H]", "bond_dissociation_enthalpy_kj_per_mol": 474}
{"bond": "C-C", "radicals_formed": "CCCOC(=O)c1c[c]ccc1 + CO[C]=O", "bond_dissociation_enthalpy_kj_per_mol": 451}
{"bond": "C-C", "radicals_formed": "CCCO[C]=O + COC(=O)c1c[c]ccc1", "bond_dissociation_enthalpy_kj_per_mol": 450}
{"bond": "C-H", "radicals_formed": "[CH2]CCOC(=O)c1cccc(C(=O)OC)c1 + hydrogen atom, [H]", "bond_dissociation_enthalpy_kj_per_mol": 427}
{"bond": "C-O", "radicals_formed": "CCC[O] + COC(=O)c1cccc([C]=O)c1", "bond_dissociation_enthalpy_kj_per_mol": 422}
{"bond": "C-O", "radicals_formed": "CCCOC(=O)c1cccc([C]=O)c1 + methoxy radical, C[O]", "bond_dissociation_enthalpy_kj_per_mol": 422}
{"bond": "C-H", "radicals_formed": "C[CH]COC(=O)c1cccc(C(=O)OC)c1 + hydrogen atom, [H]", "bond_dissociation_enthalpy_kj_per_mol": 416}
{"bond": "C-H", "radicals_formed": "[CH2]OC(=O)c1cccc(C(=O)OCCC)c1 + hydrogen atom, [H]", "bond_dissociation_enthalpy_kj_per_mol": 415}
{"bond": "C-H", "radicals_formed": "CC[CH]OC(=O)c1cccc(C(=O)OC)c1 + hydrogen atom, [H]", "bond_dissociation_enthalpy_kj_per_mol": 410}
{"bond": "C-C", "radicals_formed": "methyl radical, [CH3] + [CH2]COC(=O)c1cccc(C(=O)OC)c1", "bond_dissociation_enthalpy_kj_per_mol": 381}
{"bond": "C-O", "radicals_formed": "[CH2]CC + COC(=O)c1cccc(C([O])=O)c1", "bond_dissociation_enthalpy_kj_per_mol": 378}
{"bond": "C-C", "radicals_formed": "ethyl radical, [CH2]C + [CH2]OC(=O)c1cccc(C(=O)OC)c1", "bond_dissociation_enthalpy_kj_per_mol": 374}
{"bond": "C-O", "radicals_formed": "CCCOC(=O)c1cccc(C([O])=O)c1 + methyl radical, [CH3]", "bond_dissociation_enthalpy_kj_per_mol": 368}